## Vibrations, calculated (gas phase, harmonic)

### ON[C@@]12N[C@@H](Cl)C[C@H]1C[C@H]1C[C@H](F)CCCC[C@H]12, C13H22ClFN2O

Frequencies (harmonic, cm-1): 46, 81, 100, 108, 137, 147, 160, 202, 225, 241, 263, 268, 291, 300, 307, 333, 350, 358, 410, 426, 439, 465, 503, 521, 573, 592, 600, 618, 678, 704, 763, 789, 797, 822, 847, 850, 883, 915, 930, 950, 958, 966, 975, 1000, 1003, 1026, 1049, 1064, 1074, 1083, 1107, 1117, 1135, 1148, 1151, 1162, 1181, 1186, 1199, 1220, 1233, 1261, 1276, 1279, 1288, 1293, 1299, 1305, 1314, 1328, 1333, 1346, 1349, 1359, 1366, 1372, 1387, 1390, 1399, 1407, 1421, 1425, 1429, 1433, 1488, 1492, 1498, 1499, 1505, 1518, 1518, 1525, 3022, 3024, 3032, 3036, 3038, 3051, 3054, 3058, 3060, 3064, 3071, 3077, 3084, 3092, 3100, 3109, 3112, 3124, 3138, 3473, 3564, 3836
Zero-point energy: 220.7 kcal/mol
Entropy at 298.15 K (vibrations below 60 cm^-1 counted as 60): 531.9 J/(mol K)
Rotational constants (GHz): 0.827, 0.213, 0.206

### ON[C@@H]1[C@@H]2CCC[C@H]2CCCS[C@@H]1CNc1ccncn1, C15H24N4OS

Frequencies (harmonic, cm-1): 23, 27, 47, 57, 74, 104, 122, 136, 156, 183, 187, 218, 227, 246, 260, 273, 297, 306, 330, 359, 361, 383, 406, 437, 449, 488, 498, 549, 561, 610, 624, 653, 676, 683, 698, 725, 788, 800, 819, 832, 852, 861, 878, 894, 907, 913, 940, 961, 970, 981, 991, 1007, 1009, 1018, 1027, 1046, 1048, 1064, 1081, 1088, 1103, 1116, 1128, 1133, 1152, 1161, 1193, 1199, 1208, 1216, 1247, 1250, 1259, 1268, 1285, 1295, 1302, 1319, 1323, 1331, 1336, 1342, 1348, 1353, 1355, 1364, 1365, 1381, 1396, 1401, 1404, 1414, 1426, 1466, 1472, 1482, 1489, 1495, 1498, 1502, 1504, 1513, 1542, 1616, 1645, 3010, 3020, 3027, 3033, 3035, 3039, 3042, 3048, 3056, 3060, 3067, 3079, 3092, 3095, 3095, 3104, 3105, 3146, 3176, 3178, 3201, 3452, 3631, 3837
Zero-point energy: 245.1 kcal/mol
Entropy at 298.15 K (vibrations below 60 cm^-1 counted as 60): 601.6 J/(mol K)
Rotational constants (GHz): 0.456, 0.166, 0.161

### ON[C@@H]1C[C@@H](C(F)(F)F)CCO1, C6H10F3NO2

Frequencies (harmonic, cm-1): 61, 80, 107, 148, 176, 235, 257, 286, 314, 319, 374, 403, 464, 526, 562, 569, 592, 658, 735, 826, 840, 864, 916, 944, 954, 1016, 1036, 1049, 1073, 1125, 1148, 1163, 1190, 1209, 1240, 1290, 1298, 1313, 1332, 1342, 1358, 1370, 1394, 1399, 1432, 1437, 1483, 1497, 1509, 1513, 3034, 3053, 3056, 3066, 3068, 3110, 3113, 3123, 3504, 3840
Zero-point energy: 109.2 kcal/mol
Entropy at 298.15 K (vibrations below 60 cm^-1 counted as 60): 435.6 J/(mol K)
Rotational constants (GHz): 1.816, 0.537, 0.483

### ON[C@@H]1C[C@H](C(F)(F)F)CCO1, C6H10F3NO2

Frequencies (harmonic, cm-1): 58, 86, 117, 134, 175, 240, 256, 288, 317, 350, 364, 419, 472, 507, 527, 568, 586, 604, 710, 830, 847, 885, 901, 945, 986, 1008, 1038, 1090, 1121, 1133, 1154, 1170, 1207, 1219, 1230, 1285, 1293, 1297, 1316, 1348, 1359, 1379, 1390, 1407, 1419, 1436, 1484, 1499, 1502, 1514, 2988, 3017, 3044, 3055, 3060, 3113, 3121, 3124, 3476, 3833
Zero-point energy: 109.1 kcal/mol
Entropy at 298.15 K (vibrations below 60 cm^-1 counted as 60): 435.5 J/(mol K)
Rotational constants (GHz): 1.878, 0.504, 0.438